Bond dissociation enthalpies of ON=CC1CC1B(O)O (computed, isolated molecules, 298.15 K, ±2 kJ/mol)

| bond | radicals formed | bond dissociation enthalpy (kJ/mol) |
| --- | --- | --- |
| N-O | [OH] + [N]=CC1CC1B(O)O | 259.1 |
| O-H | [O]N=CC1CC1B(O)O + [H] | 358.2 |
| C-H | ON=C[C]1CC1B(O)O + [H] | 405.0 |
| C-H | ON=CC1C[C]1B(O)O + [H] | 433.1 |
| C-H | ON=[C]C1CC1B(O)O + [H] | 435.5 |
| C-C | [CH]=NO + OB(O)C1[CH]C1 | 446.3 |
| C-H | ON=CC1[CH]C1B(O)O + [H] | 457.2 |
| C-B | ON=CC1[CH]C1 + O[B]O | 479.2 |
| O-H | [O]B(O)C1CC1C=NO + [H] | 483.3 |
| B-O | O[B]C1CC1C=NO + [OH] | 625.0 |